Computed proton affinities of CC(C)CC(=O)OC(=O)C[SiH3] (gas phase, 298.15 K, ±2 kJ/mol)

| ion formed | atom | proton affinity (kJ/mol) |
| --- | --- | --- |
| CC(C)CC(=O)OC(=[OH+])C[SiH3] | O | 862.0 |
| CC(C)CC(=[OH+])OC(=O)C[SiH3] | O | 858.9 |